Calculated positions (Å) and forces (eV/Å, ±0.009), one bond to hydrogen stretched or pressed. Atoms in the order of the SMILES, hydrogens last

molecule,bond,relaxed length (Å),length (Å),"force on H, away from its neighbour (eV/Å)",energy above the relaxed shape (eV)
O=C1CCCC1,C6–H14,1.09,1.20,-2.69,0.16
NCc1ccc(Oc2ccccc2)[nH]1,N1–H15,1.02,0.89,7.88,0.42

O=C1CCCC1 (cyclopentanone)

Positions:
O1 -2.37 -0.91 -0.26
C2 -1.25 -0.48 -0.14
C3 -0.52 -0.27 1.18
C4 0.70 0.57 0.81
C5 1.04 0.11 -0.62
C6 -0.33 -0.06 -1.27
H7 -1.18 0.15 1.93
H8 -0.21 -1.26 1.53
H9 0.42 1.63 0.79
H10 1.53 0.46 1.50
H11 1.68 0.80 -1.15
H12 1.55 -0.85 -0.57
H13 -0.71 0.89 -1.65
H14 -0.38 -0.85 -2.17

Forces:
O1 -0.05 -0.01 0.01
C2 0.03 -0.06 -0.06
C3 0.01 0.02 -0.03
C4 -0.03 0.03 0.00
C5 0.03 -0.06 -0.07
C6 -0.08 -1.61 -1.80
H7 0.00 0.00 0.00
H8 0.00 -0.01 0.01
H9 0.01 -0.02 0.00
H10 0.01 0.00 0.00
H11 -0.01 0.00 0.00
H12 0.00 0.00 0.01
H13 0.00 -0.06 -0.08
H14 0.09 1.78 2.01

NCc1ccc(Oc2ccccc2)[nH]1

Positions:
N1 -2.92 1.83 -1.19
C2 -3.51 0.97 -0.16
C3 -2.44 0.14 0.47
C4 -2.25 -0.28 1.76
C5 -1.09 -1.12 1.79
C6 -0.63 -1.15 0.50
O7 0.45 -1.79 -0.03
C8 1.61 -1.05 -0.18
C9 2.67 -1.71 -0.79
C10 3.87 -1.03 -0.97
C11 4.01 0.29 -0.56
C12 2.93 0.93 0.05
C13 1.72 0.27 0.25
N14 -1.44 -0.40 -0.30
H15 -2.42 2.46 -0.81
H16 -3.65 2.31 -1.70
H17 -4.24 0.33 -0.66
H18 -4.04 1.50 0.63
H19 -2.88 -0.04 2.60
H20 -0.65 -1.61 2.63
H21 2.54 -2.73 -1.10
H22 4.70 -1.54 -1.44
H23 4.94 0.81 -0.70
H24 3.03 1.95 0.38
H25 0.89 0.76 0.73
H26 -1.29 -0.18 -1.26

Forces:
N1 -4.56 -5.23 -3.21
C2 -0.02 -0.09 -0.11
C3 -0.02 0.00 0.03
C4 0.03 -0.01 -0.06
C5 0.00 0.00 0.00
C6 -0.01 0.01 -0.03
O7 -0.01 0.00 0.01
C8 -0.02 0.04 0.02
C9 0.02 -0.05 -0.02
C10 0.01 -0.01 0.00
C11 -0.03 -0.03 0.00
C12 0.00 0.03 0.01
C13 -0.01 -0.02 0.00
N14 0.02 -0.01 0.04
H15 4.59 5.47 3.33
H16 0.00 -0.15 -0.05
H17 -0.01 -0.01 0.04
H18 0.00 0.02 0.00
H19 -0.02 0.01 0.03
H20 0.00 0.00 0.01
H21 0.01 0.03 0.01
H22 -0.01 0.00 0.00
H23 0.03 0.02 0.00
H24 0.00 -0.01 0.00
H25 0.01 -0.01 -0.01
H26 0.00 0.00 -0.02